Electron affinities of radicals, computed (gas phase, 298.15 K, ±0.5 kcal/mol)

radical	anion	electron affinity (kcal/mol)
COC(=O)[C]1CCCCC1C(=O)OC	COC(=O)[C-]1CCCCC1C(=O)OC	39.6
C=CC=C(C(=O)[C](C)C)N(C)C	C=CC=C(C(=O)[C-](C)C)N(C)C	42.5
[C]#CCNC(=O)C(N)Cl	[C-]#CCNC(=O)C(N)Cl	80.8
C#CC[N]C(=O)C(N)Cl	C#CC[N-]C(=O)C(N)Cl	79.0
C#CCNC(=O)[C](N)Cl	C#CCNC(=O)[C-](N)Cl	32.0